**Heats of reaction (calculated, isolated molecules, 298.15 K, from a machine-learned potential, ±0.8 kcal/mol)**

reaction,type,ΔH (kcal/mol),ΔG (kcal/mol)
CCC(Cl)S(C)=O + ClCl (chlorine) -> CCC(Cl)(Cl)S(C)=O + Cl (hydrogen chloride),chlorination of a saturated carbon,-26.4,-25.4
CC(C)(C)COC(=O)C(N)C(C)(C)C + O (water) -> CC(C)(C)C(N)C(=O)O + CC(C)(C)CO,hydrolysis of the C(=O)-O bond,5.8,3.7
CSC(COc1ccccc1)OC(C)=O + O[N+](=O)[O-] (nitric acid) -> CSC(COc1ccc([N+](=O)[O-])cc1)OC(C)=O + O (water),nitration of the aromatic ring with nitric acid,-30.5,-28.5